## Computed molecules in contact (isolated molecules, best geometry found, against the relaxed molecules far apart, from a machine-learned potential, ±0.004 eV)

pair                                          interaction energy (eV)
CCC(C)=S with CBr                             -0.168
CCSC(C)=O with C1CCOC1                        -0.245
N#C[C@@H](F)CCl with C1CO1                    -0.258
[SiH3][C@@H]1CN1 with CCO                     -0.346
C[C@@](N)(O)[SiH3] with O=c1cc[nH]c(=O)[nH]1  -0.435
C[C@@H](CO)CS with NC=O                       -0.448

18
CCC(C)=S and CBr, interaction energy -0.168 eV
C -1.8391 1.3427 -0.7643
C -0.6772 0.3730 -0.5314
C -0.1437 0.5150 0.8674
C -0.8845 -0.2489 1.9200
S 1.1250 1.4721 1.2100
H -2.2423 1.2149 -1.7670
H -2.6467 1.1750 -0.0529
H -1.4974 2.3706 -0.6566
H -1.0143 -0.6541 -0.6834
H 0.1185 0.5848 -1.2430
H -1.9556 -0.0502 1.8466
H -0.7437 -1.3165 1.7376
H -0.5317 -0.0023 2.9159
C 2.6906 -1.2205 -1.0507
Br 1.6401 -2.5680 -0.1359
H 3.7328 -1.4864 -0.9301
H 2.4686 -0.2658 -0.5883
H 2.4004 -1.2353 -2.0937

16
N#C[C@@H](F)CCl and C1CO1, interaction energy -0.258 eV
N -3.0533 -0.4502 -1.5699
C -1.9065 -0.5713 -1.6403
C -0.4391 -0.6769 -1.7174
F -0.1036 -1.3557 -2.8662
C 0.1630 0.7112 -1.7368
Cl 1.9318 0.6135 -1.6378
H -0.0755 -1.2355 -0.8583
H -0.1923 1.2676 -0.8761
H -0.0965 1.2200 -2.6601
C 1.1625 0.2799 1.9044
C -0.0288 -0.1322 2.6406
O -0.0470 -0.0531 1.2121
H 1.4293 1.3271 1.8672
H 1.9714 -0.4230 1.7610
H -0.0860 -1.1363 3.0375
H -0.6294 0.6150 3.1403